Enthalpies of isomers (calculated, gas phase, 298.15 K)

C8H17NO2S2 (±1 kJ/mol)

isomer: enthalpy above the lowest of these (kJ/mol)
CS(=O)(=O)[C@@H]1C[C@@H](CN)CC[C@H]1S: 6
CS(=O)(=O)[C@@H]1C[C@@H](CN)CC[C@@H]1S: 6
CS(=O)(=O)[C@@H]1C[C@H](CN)CC[C@@H]1S: 1
CS(=O)(=O)[C@@H]1C[C@H](CN)CC[C@H]1S: 0

C11H10ClNO (±1 kJ/mol)

C=C/C=C(/CCl)C(=O)c1ccncc1: 4
C=C/C=C(\CCl)C(=O)c1ccncc1: 0

C12H14O2 (±1 kJ/mol)

O=C(O)C/C=C/CCc1ccccc1: 0
O=C(O)C/C=C\CCc1ccccc1: 0

C8H11N (±1.7 kJ/mol)

C#CC/C=C/C=C/CN: 72
C=CC/C=C/C=N/C=C: 0

C15H20N4O3SSi (±1.4 kJ/mol)

C[Si](C)(C)[C@@H]1CSCO[C@H](C(=O)Oc2cc3ccnnc3nn2)C1: 4
C[Si](C)(C)[C@@H]1CSCO[C@@H](C(=O)Oc2cc3ccnnc3nn2)C1: 0

C4H7BrO2 (±0.7 kJ/mol)

OC[C@@H](Br)[C@H]1CO1: 1
OC[C@@H](Br)[C@@H]1CO1: 0

C16H24OSi (±3 kJ/mol)

C=C[C@@H](Cc1ccccc1)OC/C=C/[Si](C)(C)C: 5
C=C[C@H](C[C@H](C=C)Oc1ccccc1)[Si](C)(C)C: 0

C6H15O4P (±2 kJ/mol)

COP(=O)(OC)OCC(C)C: 62
CO[P@@](=O)(O)OCC(C)(C)C: 0